# Computed reaction enthalpies from bond strengths (isolated molecules, 298.15 K, bond dissociation enthalpies in kJ/mol, from a machine-learned potential, ±2 kJ/mol)

CCCNC(=O)CO + ClCl → CC(Cl)CNC(=O)CO + Cl
Broken: C-H in CCCNC(=O)CO 416.4, Cl-Cl in ClCl 242.0
Formed: C-Cl in CC(Cl)CNC(=O)CO 363.6, H-Cl in Cl 431.1
ΔH = 658.4 - 794.7 = -136.3 kJ/mol

O=CSc1ccccc1 + ClCl → O=CSc1ccc(Cl)cc1 + Cl
Broken: C-H in O=CSc1ccccc1 472.9, Cl-Cl in ClCl 242.0
Formed: C-Cl in O=CSc1ccc(Cl)cc1 405.2, H-Cl in Cl 431.1
ΔH = 714.9 - 836.3 = -121.4 kJ/mol

CSC(C)CCC(C)C + ClCl → CSC(Cl)CCC(C)C + CCl
Broken: C-C in CSC(C)CCC(C)C 344.2, Cl-Cl in ClCl 242.0
Formed: C-Cl in CSC(Cl)CCC(C)C 327.7, C-Cl in CCl 349.7
ΔH = 586.2 - 677.4 = -91.2 kJ/mol